Calculated acidities (gas phase, 298.15 K, ±2 kJ/mol)

CSCOC(=O)c1cccc(CO)c1:

ion formed	atom	deprotonation enthalpy (kJ/mol)
CSCOC(=O)c1cccc(C[O-])c1	O	1519.8

CCCC(C)OS(=O)(=O)O:

ion formed	atom	deprotonation enthalpy (kJ/mol)
CCCC(C)OS(=O)(=O)[O-]	O	1306.8

CS(=O)(=O)c1cnc(C(N)=O)nc1:

ion formed	atom	deprotonation enthalpy (kJ/mol)
[CH2-]S(=O)(=O)c1cnc(C(N)=O)nc1	C	1458.8
CS(=O)(=O)c1cnc(C([NH-])=O)nc1	N	1461.7